Car of single atoms of Ca and F, Ca14F12, calculated

Start (Å):
Ca -8.53 -0.03 -0.10
Ca -6.01 -0.01 -0.01
F -3.60 -0.02 0.03
Ca -1.00 0.06 -0.02
Ca 1.51 -0.04 0.09
F 3.92 -0.04 -0.10
F 6.53 0.05 0.08
Ca 8.51 0.59 -0.01
F 8.37 3.02 -0.08
Ca 6.45 3.33 0.03
F 4.10 3.68 -0.05
F 2.98 5.85 0.06
Ca 0.96 6.83 0.00
Ca -1.51 6.71 0.13
Ca -3.60 6.23 0.10
F -4.89 3.98 0.06
F -6.84 3.33 -0.06
Ca -8.46 2.46 0.17
Ca -2.71 -2.53 -0.12
Ca -7.51 -2.53 -0.05
Ca -6.28 -4.67 0.01
F -3.95 -4.64 -0.03
Ca 7.51 -2.56 0.02
F 2.80 -2.53 -0.04
F 3.90 -4.64 -0.05
F 6.26 -4.60 0.01

Relaxed: Ca14F12
Energy released: 4412 kJ/mol, ±2%

* * *

Cube of single atoms of N, N18

Start (Å):
N 1.48 -0.01 -0.07
N 2.93 0.04 0.06
N 2.97 1.31 -0.02
N 3.12 2.78 0.05
N 1.95 3.01 0.03
N 0.41 3.21 -0.03
N 0.04 2.16 0.02
N 0.02 -0.03 2.17
N 2.16 0.01 3.04
N 3.10 0.52 3.10
N 3.04 2.01 3.00
N 2.86 3.14 3.02
N 1.30 3.16 3.08
N -0.00 2.98 3.20
N 0.03 1.46 3.09
N 3.17 -0.10 1.60
N 3.16 3.13 1.43
N -0.00 3.00 1.58

Relaxed: 3 N3, 4 N2 and N
Energy released: 1014 kcal/mol, ±2%

Relaxed positions (Å):
N (1.35, 0.22, 0.10); N (2.30, -0.29, -0.49); N (2.57, 1.00, 0.12); N (4.12, 3.92, -0.76); N (2.69, 4.20, -0.84); N (-0.39, 3.24, -2.33); N (0.22, 2.35, -2.11); N (0.05, -0.06, 3.16); N (2.81, -1.72, 3.77); N (3.84, -1.06, 3.66); N (2.90, 1.97, 3.38); N (3.43, 2.92, 3.52); N (0.18, 4.05, 4.72); N (-0.87, 4.36, 4.83); N (-0.50, 0.77, 3.61); N (3.15, -1.35, 2.41); N (3.54, 4.05, 0.32); N (0.34, 3.23, 1.28)

Heated to 2200 K, 1.5 ps at each temperature: 2 N3 and 6 N2 (nitrogen)

* * *

Pair of linked rings of single atoms of H, O and Si, Si8H8O8

Start (Å):
Si (2.48, -0.09, 0.03); O (2.00, 1.17, 0.02); H (1.20, 1.95, 0.05); Si (0.01, 2.31, 0.05); O (-1.25, 2.22, 0.04); H (-2.08, 1.17, -0.01); Si (-2.25, 0.06, -0.00); O (-2.05, -1.06, -0.06); H (-1.24, -2.10, 0.04); Si (-0.04, -2.34, 0.01); O (1.21, -1.86, 0.09); H (2.00, -1.02, 0.00); Si (4.83, 0.07, -0.08); O (4.38, 0.14, 1.14); H (3.61, 0.02, 1.96); Si (2.40, -0.07, 2.25); O (1.24, 0.05, 2.13); H (0.42, -0.10, 1.19); Si (-0.00, -0.07, -0.01); O (0.36, -0.08, -1.10); H (1.26, 0.08, -2.16); Si (2.48, 0.05, -2.35); O (3.62, 0.00, -1.93); H (4.42, 0.06, -1.12)

Relaxed: Si8H8O8
Energy released: 9025 kJ/mol, ±2%

Heated to 2200 K, 1.5 ps at each temperature: Si4H6O5 and Si4H2O3

* * *

Snake of single atoms of Cl and Na, Na7Cl5

Start (Å):
Na -0.03 0.03 0.04
Na 1.38 2.29 0.04
Na 3.54 3.43 0.04
Cl 5.63 1.91 0.00
Na 6.99 -0.38 0.02
Cl 8.41 -2.59 -0.06
Cl 10.81 -3.52 0.02
Na 12.49 -1.51 0.00
Cl 13.86 0.62 -0.03
Cl 15.49 2.84 0.01
Na 17.80 3.18 -0.03
Na 19.40 1.28 0.08

Relaxed: Na7Cl5
Energy released: 294 kcal/mol, ±2%

Relaxed positions (Å):
Na 8.86 -0.09 -2.87
Na 5.47 -0.15 -1.67
Na 8.19 1.63 0.34
Cl 10.15 1.82 -1.58
Na 11.33 -0.30 -0.20
Cl 10.20 -2.08 -1.81
Cl 9.27 -0.52 1.66
Na 8.15 -2.04 -0.18
Cl 12.73 1.34 1.35
Cl 9.39 3.39 1.93
Na 11.37 3.26 0.24
Na 10.65 1.32 2.92

Heated to 2200 K, 1.5 ps at each temperature: Na6Cl4 and NaCl

* * *

Snake of single atoms of H and Li, H9Li3

Start (Å):
H (0.12, -0.08, 0.05); H (0.73, 1.22, -0.06); H (2.05, 1.96, -0.04); H (2.98, 1.03, -0.05); Li (3.86, -0.27, 0.00); H (4.69, -1.57, -0.09); H (5.88, -1.93, -0.10); H (6.94, -0.81, 0.09); Li (7.75, 0.37, 0.03); H (8.45, 1.59, 0.06); H (9.69, 1.78, -0.03); Li (10.61, 0.56, 0.05)

Relaxed: HLi3 and 4 H2
Energy released: 10.2 eV, ±2%

Relaxed positions (Å):
H 0.85 -0.29 0.00
H 1.53 -0.01 -0.06
H 3.41 2.12 -0.92
H 3.86 1.58 -0.68
Li 6.98 -1.20 0.05
H 5.50 -2.58 -0.10
H 6.06 -3.06 -0.20
H 5.89 0.10 0.29
Li 7.17 1.23 0.49
H 6.03 2.91 0.39
H 6.69 3.25 0.45
Li 9.78 -0.20 0.20

* * *

Star of single atoms of C, C21

Start (Å):
C -0.08 4.70 0.09
C -0.43 3.47 -0.08
C -0.74 2.10 -0.09
C -1.35 0.81 0.06
C -1.71 -0.39 0.04
C -2.20 -1.90 -0.10
C -2.59 -3.13 -0.09
C -1.26 -2.91 -0.07
C -0.21 -2.04 0.03
C 0.98 -1.12 -0.11
C 2.15 -0.32 0.05
C 3.29 0.53 -0.04
C 4.48 1.44 -0.02
C 2.11 1.43 0.04
C 0.61 1.54 -0.01
C -2.03 1.62 0.07
C -3.49 1.46 -0.11
C -3.26 0.49 0.05
C 1.42 -2.80 -0.07
C 2.45 -3.60 -0.02
C 2.19 -1.78 -0.02

Relaxed: C21
Energy released: 750 kcal/mol, ±2%